**Conformers, calculated (isolated molecules, atoms numbered as in the SMILES, hydrogens last, ±0.4 kJ/mol)**

CN[C@]1(C)[C@H]2[C@@H](S[C@H]2C[C@@H]2C[C@@H]3CCNC[C@H]32)[C@@H]1O:

conformer,shape,relative energy (kJ/mol)
1,C1-N2-C3-C4 61°; S7-C8-C9-C10 -75°; C8-C9-C10-C11 179°; C6-C18-O19-H45 -42°; C11 on C12 equatorial; C10 on C17 equatorial,0.00
2,C1-N2-C3-C4 49°; S7-C8-C9-C10 -80°; C8-C9-C10-C11 172°; C6-C18-O19-H45 -85°; C11 on C12 equatorial; C10 on C17 equatorial; hydrogen bond O19-H···N2 2.13 Å,0.38
3,C1-N2-C3-C4 51°; S7-C8-C9-C10 -70°; C8-C9-C10-C11 -67°; C6-C18-O19-H45 -86°; C11 on C12 equatorial; C10 on C17 equatorial; hydrogen bond O19-H···N2 2.14 Å,1.13
4,C1-N2-C3-C4 -35°; S7-C8-C9-C10 177°; C8-C9-C10-C11 176°; C6-C18-O19-H45 -51°; C11 on C12 equatorial; C10 on C17 equatorial,2.41
5,C1-N2-C3-C4 -35°; S7-C8-C9-C10 -167°; C8-C9-C10-C11 -66°; C6-C18-O19-H45 -52°; C11 on C12 equatorial; C10 on C17 equatorial,9.32

CN[C@]1(C)C[C@@H](CCC(=O)OC)C[C@@H]1NCc1cncc(Cl)n1:

conformer,shape,relative energy (kJ/mol)
1,C1-N2-C3-C4 47°; C5-C6-C7-C8 -166°; C6-C7-C8-C9 -65°; C7-C8-C9-O10 -68°; C8-C9-O11-C12 -177°,0.00
2,C1-N2-C3-C4 47°; C5-C6-C7-C8 -62°; C6-C7-C8-C9 177°; C7-C8-C9-O10 -96°; C8-C9-O11-C12 -177°,2.62
3,C1-N2-C3-C4 61°; C5-C6-C7-C8 -178°; C6-C7-C8-C9 179°; C7-C8-C9-O10 -3°; C8-C9-O11-C12 180°,8.20
4,C1-N2-C3-C4 60°; C5-C6-C7-C8 -63°; C6-C7-C8-C9 -65°; C7-C8-C9-O10 -31°; C8-C9-O11-C12 178°,8.64
5,C1-N2-C3-C4 83°; C5-C6-C7-C8 -180°; C6-C7-C8-C9 180°; C7-C8-C9-O10 0°; C8-C9-O11-C12 -180°,9.86

CN[C@]1(C)CC[C@H]([N+](=O)[O-])C[C@@H]1C=O:

conformer,shape,relative energy (kJ/mol)
1,C1-N2-C3-C4 66°; C6-C7-N8-O9 -61°; C11-C12-C13-O14 -117°; N2 on C3 axial; C4 on C3 equatorial; N8 on C7 equatorial; C13 on C12 equatorial; hydrogen bond N2-H···O14 2.19 Å,0.00
2,C1-N2-C3-C4 66°; C6-C7-N8-O9 160°; C11-C12-C13-O14 -119°; N2 on C3 axial; C4 on C3 equatorial; N8 on C7 equatorial; C13 on C12 equatorial; hydrogen bond N2-H···O14 2.20 Å,0.25
3,C1-N2-C3-C4 55°; C6-C7-N8-O9 -58°; C11-C12-C13-O14 -23°; N2 on C3 axial; C4 on C3 equatorial; N8 on C7 equatorial; C13 on C12 equatorial,6.34
4,C1-N2-C3-C4 -63°; C6-C7-N8-O9 -63°; C11-C12-C13-O14 7°; N2 on C3 axial; C4 on C3 equatorial; N8 on C7 equatorial; C13 on C12 equatorial,10.19
5,C1-N2-C3-C4 -49°; C6-C7-N8-O9 117°; C11-C12-C13-O14 -4°; N2 on C3 axial; C4 on C3 equatorial; N8 on C7 equatorial; C13 on C12 equatorial,11.07

CN[C@]1(C)CC[C@@H]([N+](=O)[O-])C[C@H]1C=O:

conformer,shape,relative energy (kJ/mol)
1,C1-N2-C3-C4 55°; C6-C7-N8-O9 -122°; C11-C12-C13-O14 -2°; N2 on C3 equatorial; C4 on C3 axial; N8 on C7 equatorial; C13 on C12 equatorial,0.00
2,C1-N2-C3-C4 171°; C6-C7-N8-O9 -121°; C11-C12-C13-O14 -3°; N2 on C3 equatorial; C4 on C3 axial; N8 on C7 equatorial; C13 on C12 equatorial,1.13
3,C1-N2-C3-C4 -175°; C6-C7-N8-O9 -114°; C11-C12-C13-O14 -161°; N2 on C3 equatorial; C4 on C3 axial; N8 on C7 equatorial; C13 on C12 equatorial,2.31
4,C1-N2-C3-C4 50°; C6-C7-N8-O9 -115°; C11-C12-C13-O14 -164°; N2 on C3 equatorial; C4 on C3 axial; N8 on C7 equatorial; C13 on C12 equatorial; hydrogen bond N2-H···O14 2.16 Å,3.56
5,C1-N2-C3-C4 179°; C6-C7-N8-O9 65°; C11-C12-C13-O14 -109°; N2 on C3 equatorial; C4 on C3 axial; N8 on C7 equatorial; C13 on C12 equatorial,4.91

CN[C@]1(C)CC[C@H]2[C@H](O1)[C@H](C)[C@@H]2P(C)C:

conformer,shape,relative energy (kJ/mol)
1,C1-N2-C3-C4 -71°; C10-C12-P13-C14 -180°; N2 on C3 axial; C4 on C3 equatorial; C12 on C7 equatorial; C10 on C8 equatorial,0.00
2,C1-N2-C3-C4 -70°; C10-C12-P13-C14 -81°; N2 on C3 axial; C4 on C3 equatorial; C12 on C7 equatorial; C10 on C8 equatorial,3.29
3,C1-N2-C3-C4 -53°; C10-C12-P13-C14 78°; N2 on C3 axial; C4 on C3 equatorial; C12 on C7 equatorial; C10 on C8 equatorial,4.23
4,C1-N2-C3-C4 -53°; C10-C12-P13-C14 177°; N2 on C3 axial; C4 on C3 equatorial; C12 on C7 equatorial; C10 on C8 equatorial,7.46
5,C1-N2-C3-C4 -172°; C10-C12-P13-C14 79°,15.51

CN[C@]1(C)CC[C@H]2[C@H](O1)[C@@H](C)[C@@H]2P(C)C:

conformer,shape,relative energy (kJ/mol)
1,C1-N2-C3-C4 -54°; C10-C12-P13-C14 81°; N2 on C3 axial; C4 on C3 equatorial; C12 on C7 equatorial; C10 on C8 equatorial,0.00
2,C1-N2-C3-C4 -54°; C10-C12-P13-C14 -67°; N2 on C3 axial; C4 on C3 equatorial; C12 on C7 equatorial; C10 on C8 equatorial,1.35
3,C1-N2-C3-C4 -52°; C10-C12-P13-C14 -38°; N2 on C3 axial; C4 on C3 equatorial; C12 on C7 equatorial; C10 on C8 equatorial,3.13
4,C1-N2-C3-C4 -60°; C10-C12-P13-C14 -178°,13.43
5,C1-N2-C3-C4 -59°; C10-C12-P13-C14 -166°,14.40